Calculated positions (bohr) and forces (hartree/bohr, ±0.00018), a distorted molecule. Atoms in the order of the SMILES, hydrogens last

# C#CCC[C@@](O)(C#N)C=C

Energy above the relaxed shape: 0.0194 hartree

19
positions, forces
C 3.687 3.147 -3.872 -0.0011 0.0007 0.0001
C 1.672 3.257 -2.813 0.0012 0.0013 -0.0018
C -0.762 3.337 -1.503 0.0003 -0.0005 -0.0002
C -1.752 0.735 -0.714 -0.0025 0.0001 0.0015
C -0.049 -0.733 1.136 0.0180 0.0125 -0.0148
O 2.263 -1.441 -0.136 -0.0863 -0.1429 0.1085
C 0.578 0.955 3.298 0.0003 -0.0016 -0.0014
N 1.005 2.342 4.932 -0.0001 -0.0001 0.0001
C -1.486 -2.976 2.151 0.0091 -0.0032 -0.0050
C -0.837 -5.357 1.689 0.0000 0.0004 0.0001
H 5.456 3.076 -4.818 -0.0002 0.0001 0.0002
H -2.148 4.215 -2.748 0.0000 -0.0001 0.0002
H -0.585 4.548 0.155 -0.0001 0.0001 0.0003
H -1.998 -0.484 -2.356 0.0002 0.0001 0.0003
H -3.596 0.994 0.170 -0.0001 0.0000 -0.0003
H 2.901 -0.240 -0.986 0.0601 0.1319 -0.0868
H -3.127 -2.518 3.285 0.0009 0.0014 -0.0005
H 0.815 -5.796 0.577 0.0005 0.0001 -0.0002
H -1.951 -6.894 2.434 -0.0001 -0.0004 -0.0001

Bond to hydrogen, length, relaxed length, force on H away from its neighbour:
C1–H11 2.007 2.007 -0.0003
C3–H12 2.060 2.060 -0.0002
C3–H13 2.061 2.061 0.0003
C4–H14 2.060 2.060 -0.0003
C4–H15 2.061 2.061 0.0000
O6–H16 1.604 1.823 0.1687
C9–H17 2.047 2.047 -0.0007
C10–H18 2.039 2.039 0.0005
C10–H19 2.039 2.039 0.0003